## Calculated reaction enthalpies from bond strengths (gas phase, 298.15 K, bond dissociation enthalpies in kJ/mol, ±1.9 kJ/mol)

[N-]=[N+]=NC(=O)CCCN + methane, C -> methyl azide, CN=[N+]=[N-] + NCCCC=O: ΔH 96 kJ/mol
  broken: N-C in [N-]=[N+]=NC(=O)CCCN 329, C-H in methane, C 438
  formed: N-C in methyl azide, CN=[N+]=[N-] 297, C-H in NCCCC=O 374

C=CC(F)F + ammonia, N -> NF + C=CCF: ΔH 244 kJ/mol
  broken: F-C in C=CC(F)F 440, N-H in ammonia, N 449
  formed: F-N in NF 292, C-H in C=CCF 353